Interaction energies (calculated, gas phase, molecules kept rigid in the shapes that they have in contact, zero with the same shapes far apart, from a machine-learned potential, ±0.4 kJ/mol):

COC and Clc1ccccc1, C···Cl:

distance (Å): energy (kJ/mol)
- 3.33: -5
- 3.53: -12
- 3.73: -14
- 3.93: -13
- 4.13: -11
- 4.43: -9
- 4.73: -6
- 5.23: -4
- 5.73: -2
- 6.73: -1
- 7.73: 0
- 9.73: 0

COCOCO and c1ccncc1, H···N:

- 1.48: -14
- 1.68: -38
- 1.88: -43
- 2.08: -40
- 2.28: -35
- 2.58: -26
- 2.88: -19
- 3.38: -11
- 3.88: -7
- 4.88: -3
- 5.88: -1
- 7.88: 0

O=C=O and O=CC=O, C···O:

- 2.47: -1
- 2.67: -9
- 2.87: -11
- 3.07: -10
- 3.27: -9
- 3.57: -6
- 3.87: -4
- 4.37: -2
- 4.87: -1
- 5.87: 0
- 6.87: 0
- 8.87: 0

NCCC=O and c1ccncc1, N···C:

- 2.84: -13
- 3.04: -23
- 3.24: -25
- 3.44: -24
- 3.64: -21
- 3.94: -17
- 4.24: -13
- 4.74: -8
- 5.24: -5
- 6.24: -2
- 7.24: -1
- 9.24: 0

CC and c1ccsc1, H···S:

- 2.61: -4
- 2.81: -8
- 3.01: -9
- 3.21: -8
- 3.41: -7
- 3.71: -5
- 4.01: -4
- 4.51: -2
- 5.01: -1
- 6.01: -1
- 7.01: 0
- 9.01: 0

N#CC1C=C1 and CS, C···S:

- 3.22: -13
- 3.42: -18
- 3.62: -19
- 3.82: -18
- 4.02: -17
- 4.32: -14
- 4.62: -11
- 5.12: -8
- 5.62: -5
- 6.62: -2
- 7.62: -1
- 9.62: -1